Conformers (calculated, gas phase, atoms numbered as in the SMILES, hydrogens last, machine-learned potential, ±0.4 kJ/mol):

**CC(=O)N(/C=N/O)c1ccnc(Cl)c1**

| conformer | shape | energy above the lowest (kJ/mol) |
| --- | --- | --- |
| 1 | C1-C2-N4-C5 -178°; C2-N4-C5-N6 -178°; C5-N6-O7-H19 -179°; C2-N4-C8-C9 -105° | 0.00 |
| 2 | C1-C2-N4-C5 -179°; C2-N4-C5-N6 180°; C5-N6-O7-H19 179°; C2-N4-C8-C9 88° | 0.18 |
| 3 | C1-C2-N4-C5 0°; C2-N4-C5-N6 173°; C5-N6-O7-H19 179°; C2-N4-C8-C9 -59° | 7.98 |
| 4 | C1-C2-N4-C5 15°; C2-N4-C5-N6 41°; C5-N6-O7-H19 -177°; C2-N4-C8-C9 38° | 8.24 |
| 5 | C1-C2-N4-C5 15°; C2-N4-C5-N6 39°; C5-N6-O7-H19 -178°; C2-N4-C8-C9 -144° | 9.49 |

**CC(=O)N(/C=N\O)c1ccnc(Cl)c1**

| conformer | shape | energy above the lowest (kJ/mol) |
| --- | --- | --- |
| 1 | C1-C2-N4-C5 167°; C2-N4-C5-N6 157°; C5-N6-O7-H19 -177°; C2-N4-C8-C9 115° | 0.00 |
| 2 | C1-C2-N4-C5 168°; C2-N4-C5-N6 159°; C5-N6-O7-H19 -178°; C2-N4-C8-C9 -69° | 0.29 |
| 3 | C1-C2-N4-C5 -19°; C2-N4-C5-N6 -51°; C5-N6-O7-H19 -177°; C2-N4-C8-C9 -35° | 3.68 |
| 4 | C1-C2-N4-C5 17°; C2-N4-C5-N6 52°; C5-N6-O7-H19 177°; C2-N4-C8-C9 -148° | 4.83 |
| 5 | C1-C2-N4-C5 -9°; C2-N4-C5-N6 143°; C5-N6-O7-H19 -179°; C2-N4-C8-C9 134° | 5.06 |